**Computed electron affinities of radicals (gas phase, 298.15 K, ±2 kJ/mol)**

radical,anion,electron affinity (kJ/mol)
COCOc1cccc(C[O])c1,COCOc1cccc(C[O-])c1,208.7